Calculated reaction enthalpies from bond strengths (gas phase, 298.15 K, bond dissociation enthalpies in kJ/mol, from a machine-learned potential, ±2 kJ/mol):

COC(C)=NCCCl + N -> COC(CN)=NCCCl + [H][H]: ΔH 84.8 kJ/mol
  broken: C-H in COC(C)=NCCCl 401.2, N-H in N 448.6
  formed: C-N in COC(CN)=NCCCl 329.6, H-H in [H][H] 435.4

C=C(C)C=NOC(=O)COc1ccccc1 + [H][H] -> COc1ccccc1 + C=C(C)C=NOC=O: ΔH -25.2 kJ/mol
  broken: C-C in C=C(C)C=NOC(=O)COc1ccccc1 359.7, H-H in [H][H] 435.4
  formed: C-H in COc1ccccc1 408.1, C-H in C=C(C)C=NOC=O 412.2